## Computed bonds broken and formed (isolated molecules, 298.15 K, bond dissociation enthalpies in kcal/mol, machine-learned potential, ±0.6 kcal/mol)

CS(=O)(=O)C(N)C(=O)OCC(=O)O + [H][H] -> O=C(O)CO + CS(=O)(=O)C(N)C=O: ΔH 5.9 kcal/mol
  broken: O-C in CS(=O)(=O)C(N)C(=O)OCC(=O)O 103.2, H-H in [H][H] 104.1
  formed: O-H in O=C(O)CO 109.1, C-H in CS(=O)(=O)C(N)C=O 92.3